**Geometry and vibrations, computed (gas phase, Å, at the energy minimum)**

**C=C[C@H](CCl)C[C@H](C=C)P(C)C, C10H18ClP**

30
C=C[C@H](CCl)C[C@H](C=C)P(C)C C10H18ClP
C -0.5389 0.6813 2.1855
H -0.5990 -1.5755 0.6631
C -0.9543 -0.6931 0.1293
H -0.1507 3.0786 -2.1346
H -0.4693 2.7438 1.7604
H 1.0801 2.5249 -0.8693
H 3.0353 -1.1487 -2.9570
H 0.9803 0.2561 -0.0290
Cl -2.5291 -1.7780 2.7002
H 2.9852 -0.1206 -1.5102
P 0.8967 -1.3746 -1.8392
C 2.4106 -0.4797 -2.3663
H 2.1360 0.3701 -2.9885
H -0.1536 -0.1216 2.8052
H -3.5500 -0.5165 1.0144
C 1.6638 -2.4921 -0.5961
H -3.2449 0.4392 2.4806
H 2.2229 -1.9365 0.1596
H -1.1455 0.8664 -2.1677
C -2.8161 -0.2680 1.7768
H 2.3474 -3.1646 -1.1141
C 0.2375 2.2894 -1.5068
C -0.1064 1.9275 2.3719
H -1.8574 1.1935 0.6160
C -0.2999 1.0691 -1.5156
H -1.7466 -1.0313 -0.5462
C -1.5460 0.2876 1.1465
H 0.9071 -3.1024 -0.1071
C 0.1833 -0.0859 -0.6974
H 0.6213 2.1616 3.1356

Frequencies (harmonic, cm-1): 25, 49, 64, 74, 77, 88, 129, 172, 183, 193, 212, 237, 245, 273, 299, 317, 337, 349, 395, 477, 589, 632, 691, 702, 709, 728, 794, 828, 838, 875, 892, 906, 926, 931, 943, 966, 969, 1024, 1027, 1039, 1058, 1101, 1106, 1154, 1204, 1236, 1251, 1275, 1307, 1314, 1320, 1324, 1329, 1336, 1363, 1382, 1458, 1465, 1466, 1468, 1476, 1484, 1486, 1492, 1683, 1691, 3018, 3022, 3024, 3026, 3028, 3084, 3090, 3110, 3112, 3128, 3131, 3134, 3139, 3142, 3149, 3153, 3233, 3234
Zero-point energy: 160.7 kcal/mol
Entropy at 298.15 K (vibrations below 60 cm^-1 counted as 60): 533.7 J/(mol K)
Rotational constants (GHz): 0.933, 0.404, 0.330

**C[Si](C)(C)[C@@H]1[C@H]2[C@H](S)[C@H]21, C7H14SSi**

23
C[Si](C)(C)[C@@H]1[C@H]2[C@H](S)[C@H]21 C7H14SSi
H 1.2296 2.7269 0.9448
H 2.4754 -2.3506 0.1155
C 1.4164 -2.5154 0.2917
S 0.9839 -4.1848 0.7613
H 0.1881 1.9782 2.1534
H 1.9151 -0.0979 -0.2278
H -0.4755 -2.0322 -0.9636
H -2.0985 0.0631 1.2747
C 0.4236 -1.7017 -0.4753
C 0.2121 2.3861 1.1422
H -0.4417 3.2591 1.1157
C 0.6370 -1.4355 0.9679
Si -0.3189 1.1078 -0.1101
H -0.5666 1.1095 -2.5756
H -0.0725 -1.5203 1.7717
C -2.0420 0.5004 0.2771
H -0.9264 2.7020 -1.9064
C -0.2617 1.8405 -1.8258
C 0.8674 -0.3360 -0.0301
H -2.3729 -0.2540 -0.4378
H -2.7530 1.3270 0.2384
H 1.2347 -4.7465 -0.4262
H 0.7463 2.1741 -2.0760

Frequencies (harmonic, cm-1): 30, 80, 96, 143, 159, 164, 173, 176, 198, 201, 220, 229, 336, 344, 379, 594, 631, 676, 694, 703, 711, 763, 766, 819, 846, 860, 869, 872, 878, 942, 953, 1044, 1082, 1094, 1131, 1154, 1216, 1281, 1289, 1290, 1298, 1330, 1336, 1458, 1459, 1460, 1470, 1470, 1477, 2703, 3027, 3027, 3029, 3033, 3100, 3109, 3110, 3111, 3112, 3113, 3114, 3246, 3258
Zero-point energy: 117.1 kcal/mol
Entropy at 298.15 K (vibrations below 60 cm^-1 counted as 60): 469.2 J/(mol K)
Rotational constants (GHz): 2.655, 0.505, 0.502